**Conformers, calculated (gas phase, atoms numbered as in the SMILES, hydrogens last, machine-learned potential, ±0.4 kJ/mol)**

C#C[C@@H](C=O)/C=C/CCl

conformer: shape, energy above the lowest (kJ/mol)
- 1: C2-C3-C4-O5 -140°; C2-C3-C6-C7 -7°; C6-C7-C8-Cl9 118°, 0.0
- 2: C2-C3-C4-O5 140°; C2-C3-C6-C7 4°; C6-C7-C8-Cl9 -119°, 1.4
- 3: C2-C3-C4-O5 132°; C2-C3-C6-C7 118°; C6-C7-C8-Cl9 118°, 4.5
- 4: C2-C3-C4-O5 -124°; C2-C3-C6-C7 129°; C6-C7-C8-Cl9 -119°, 5.5
- 5: C2-C3-C4-O5 -128°; C2-C3-C6-C7 132°; C6-C7-C8-Cl9 -1°, 6.4

C#C[C@@H](C=O)/C=C\CCl

- 1: C2-C3-C4-O5 -136°; C2-C3-C6-C7 158°; C6-C7-C8-Cl9 -109°, 0.0
- 2: C2-C3-C4-O5 162°; C2-C3-C6-C7 161°; C6-C7-C8-Cl9 -123°, 1.4
- 3: C2-C3-C4-O5 -129°; C2-C3-C6-C7 166°; C6-C7-C8-Cl9 124°, 2.6
- 4: C2-C3-C4-O5 131°; C2-C3-C6-C7 75°; C6-C7-C8-Cl9 102°, 2.8
- 5: C2-C3-C4-O5 132°; C2-C3-C6-C7 109°; C6-C7-C8-Cl9 -111°, 5.3

C#C[C@@H](C=O)/C=C/CN

- 1: C2-C3-C4-O5 -135°; C2-C3-C6-C7 -7°; C6-C7-C8-N9 -5°; C7-C8-N9-H17 -70°, 0.0
- 2: C2-C3-C4-O5 -139°; C2-C3-C6-C7 -8°; C6-C7-C8-N9 -124°; C7-C8-N9-H17 67°, 0.2
- 3: C2-C3-C4-O5 136°; C2-C3-C6-C7 1°; C6-C7-C8-N9 4°; C7-C8-N9-H17 -175°, 2.4
- 4: C2-C3-C4-O5 140°; C2-C3-C6-C7 4°; C6-C7-C8-N9 123°; C7-C8-N9-H17 176°, 2.7
- 5: C2-C3-C4-O5 129°; C2-C3-C6-C7 118°; C6-C7-C8-N9 -1°; C7-C8-N9-H17 -58°, 4.3

C#C[C@@H](C=O)/C=C\CN

- 1: C2-C3-C4-O5 -145°; C2-C3-C6-C7 155°; C6-C7-C8-N9 106°; C7-C8-N9-H17 -73°, 0.0
- 2: C2-C3-C4-O5 156°; C2-C3-C6-C7 143°; C6-C7-C8-N9 23°; C7-C8-N9-H17 177°, 1.5
- 3: C2-C3-C4-O5 134°; C2-C3-C6-C7 -66°; C6-C7-C8-N9 -118°; C7-C8-N9-H17 -176°, 4.1
- 4: C2-C3-C4-O5 133°; C2-C3-C6-C7 100°; C6-C7-C8-N9 -18°; C7-C8-N9-H17 -62°, 5.5
- 5: C2-C3-C4-O5 135°; C2-C3-C6-C7 110°; C6-C7-C8-N9 124°; C7-C8-N9-H17 -65°, 5.5

C#C[C@@H](C=O)/C=C/F

- 1: C2-C3-C4-O5 -134°; C2-C3-C6-C7 -6°, 0.0
- 2: C2-C3-C4-O5 141°; C2-C3-C6-C7 6°, 1.9
- 3: C2-C3-C4-O5 131°; C2-C3-C6-C7 118°, 4.9
- 4: C2-C3-C4-O5 133°; C2-C3-C6-C7 -127°, 10.3

C#C[C@@H](C=O)/C=C\F

- 1: C2-C3-C4-O5 128°; C2-C3-C6-C7 117°, 0.0
- 2: C2-C3-C4-O5 -149°; C2-C3-C6-C7 -97°, 9.2
- 3: C2-C3-C4-O5 -11°; C2-C3-C6-C7 -95°, 11.4